# Reaction enthalpies from bond strengths, calculated (gas phase, 298.15 K, bond dissociation enthalpies in kcal/mol, ±0.5 kcal/mol)

CC(CN)CC1CC1 + ClCl -> CC(CN)C(Cl)C1CC1 + Cl; broken C-H in CC(CN)CC1CC1 96.9, Cl-Cl in ClCl 57.8; formed C-Cl in CC(CN)C(Cl)C1CC1 84.4, H-Cl in Cl 103.0; ΔH 154.7 - 187.4 = -32.7 kcal/mol